Enthalpies of homolysis of CC(=O)C1CC(Br)CO1 (computed, isolated molecules, 298.15 K, ±0.5 kcal/mol):

bond,radicals formed,enthalpy of homolysis (kcal/mol)
C-H,CC(=O)C1C[C](Br)CO1 + [H] (hydrogen atom),98.7
C-H,[CH2]C(=O)C1CC(Br)CO1 + [H] (hydrogen atom),96.0
C-H,CC(=O)C1[CH]C(Br)CO1 + [H] (hydrogen atom),95.5
C-H,CC(=O)C1CC(Br)[CH]O1 + [H] (hydrogen atom),89.1
C-C,[CH3] (methyl radical) + O=[C]C1CC(Br)CO1,86.5
C-H,CC(=O)[C]1CC(Br)CO1 + [H] (hydrogen atom),81.6
C-C,C[C]=O (acetyl radical) + BrC1C[CH]OC1,79.2
C-Br,CC(=O)C1C[CH]CO1 + [Br] (bromine atom),69.5